## Calculated geometry and vibrations of CC(=O)N[C@@H]1C[C@@H](O[C@H](C)S)C[C@H]1N, C9H18N2O2S (isolated molecules, Å, at the energy minimum)

32
CC(=O)N[C@@H]1C[C@@H](O[C@H](C)S)C[C@H]1N
C -1.2560 3.0367 3.2494
C -0.9616 1.5927 2.9305
O -1.4595 0.6744 3.5669
N -0.1132 1.3645 1.9014
C 0.2770 0.0098 1.5434
C 1.2792 0.0290 0.3872
C 0.4380 -0.2486 -0.8478
O 1.2874 -0.6446 -1.9084
C 0.6595 -0.7631 -3.1569
C 1.6206 -1.4845 -4.0726
S 0.1282 0.8451 -3.8525
C -0.5246 -1.3246 -0.3545
C -0.9304 -0.8309 1.0360
N -1.1966 -1.9337 1.9472
H -2.3334 3.1811 3.2378
H -0.9032 3.2453 4.2570
H -0.7902 3.7324 2.5550
H 0.2960 2.1418 1.4165
H 0.6835 -0.4762 2.4296
H 1.9875 -0.7921 0.4974
H 1.8515 0.9543 0.3223
H -0.1138 0.6492 -1.1481
H -0.2780 -1.3199 -3.0666
H 1.8700 -2.4544 -3.6455
H 2.5375 -0.9055 -4.1727
H 1.1794 -1.6215 -5.0562
H 1.3690 1.2923 -4.0810
H 0.0242 -2.2641 -0.2574
H -1.3850 -1.4838 -1.0043
H -1.7801 -0.1457 0.9390
H -1.9423 -2.5135 1.5831
H -1.5206 -1.5418 2.8249

Harmonic vibrations (cm^-1): 19, 33, 52, 69, 72, 94, 128, 134, 190, 223, 241, 253, 281, 320, 344, 364, 371, 385, 400, 434, 472, 502, 538, 577, 626, 635, 660, 675, 851, 880, 888, 909, 928, 947, 965, 983, 1017, 1026, 1050, 1061, 1076, 1096, 1121, 1132, 1140, 1162, 1178, 1210, 1251, 1262, 1276, 1284, 1298, 1319, 1321, 1353, 1364, 1373, 1402, 1403, 1408, 1415, 1420, 1480, 1488, 1489, 1494, 1500, 1509, 1545, 1650, 1730, 2697, 2992, 3012, 3030, 3044, 3049, 3057, 3060, 3080, 3104, 3112, 3128, 3142, 3148, 3149, 3483, 3571, 3654
Zero-point energy: 171.9 kcal/mol
Entropy at 298.15 K (vibrations below 60 cm^-1 counted as 60): 538.7 J/(mol K)
Rotational constants (GHz): 1.145, 0.272, 0.243